Bonds broken and formed (computed, gas phase, 298.15 K, bond dissociation enthalpies in kJ/mol, ±2 kJ/mol)

CC(=O)C1CCC1S + chlorine (ClCl) -> SC1CCC1Cl + acetyl chloride (CC(=O)Cl); broken C-C in CC(=O)C1CCC1S 354.6, Cl-Cl in chlorine (ClCl) 242.0; formed C-Cl in SC1CCC1Cl 361.8, C-Cl in acetyl chloride (CC(=O)Cl) 352.4; ΔH 596.6 - 714.2 = -117.6 kJ/mol

CC=NCc1ccccc1 + hydrogen chloride (Cl) -> CC=NC(Cl)c1ccccc1 + hydrogen ([H][H]); broken C-H in CC=NCc1ccccc1 323.9, Cl-H in hydrogen chloride (Cl) 431.1; formed C-Cl in CC=NC(Cl)c1ccccc1 261.6, H-H in hydrogen ([H][H]) 435.4; ΔH 755.0 - 697.0 = 58.0 kJ/mol